**Electron affinities of radicals (calculated, gas phase, 298.15 K, machine-learned potential, ±2 kJ/mol)**

| radical | anion | electron affinity (kJ/mol) |
| --- | --- | --- |
| [NH]C(C(=O)NCC=O)c1ccccc1 | [NH-]C(C(=O)NCC=O)c1ccccc1 | 196.0 |
| N[C](C(=O)NCC=O)c1ccccc1 | N[C-](C(=O)NCC=O)c1ccccc1 | 155.8 |
| NC(C(=O)[N]CC=O)c1ccccc1 | NC(C(=O)[N-]CC=O)c1ccccc1 | 331.9 |
| NC(C(=O)N[CH]C=O)c1ccccc1 | NC(C(=O)N[CH-]C=O)c1ccccc1 | 194.1 |